# Enthalpies of homolysis of CC(=O)NCOC[N+](=O)[O-], calculated (gas phase, 298.15 K, machine-learned potential, ±0.5 kcal/mol)

bond	radicals formed	enthalpy of homolysis (kcal/mol)
C-C	[CH3] + O=[C]NCOC[N+](=O)[O-]	90.9
C-N	C[C]=O + [NH]COC[N+](=O)[O-]	97.1
C-N	CC([NH])=O + [CH2]OC[N+](=O)[O-]	99.6
C-O	[CH2]NC(C)=O + [O]C[N+](=O)[O-]	85.6
C-O	CC(=O)NC[O] + [CH2][N+](=O)[O-]	88.4
C-H	[CH2]C(=O)NCOC[N+](=O)[O-] + [H]	98.7
N-H	CC(=O)[N]COC[N+](=O)[O-] + [H]	112.2
C-H	CC(=O)N[CH]OC[N+](=O)[O-] + [H]	99.2
C-H	CC(=O)NCO[CH][N+](=O)[O-] + [H]	94.3
C-N	[CH2]OCNC(C)=O + O=[N+][O-]	61.6